# Geometry, calculated (isolated molecules, Å, at the energy minimum)

11
C3H4ClN3
C 0.773 0.458 -0.091
H -0.089 1.253 1.622
N 2.472 -0.516 -2.724
H 1.675 1.051 -0.009
C -0.215 0.563 0.801
N 0.681 -0.432 -1.182
H -1.500 -0.869 -0.132
N 1.651 -0.428 -1.950
Cl -1.626 -1.277 2.183
C -1.473 -0.222 0.737
H -2.349 0.419 0.746
SMILES: [N-]=[N+]=N/C=C\CCl

36
C15H18O3
H 0.955 0.113 -2.385
O -1.025 -1.793 -0.999
H -4.115 2.603 1.014
C 2.054 1.215 1.531
O 2.457 0.075 2.266
C -2.543 -0.127 -0.233
H -6.093 1.267 0.371
C 2.005 0.940 0.037
H 3.868 1.558 -0.900
H 0.537 -0.665 2.400
H 2.503 -1.815 0.369
H -1.839 1.708 0.624
H 1.533 1.793 -0.459
H 0.805 -2.261 0.492
C 1.527 -0.573 -1.758
H 1.066 1.542 1.877
C -3.659 -0.881 -0.593
H 1.281 -1.587 -2.060
H -3.505 -1.852 -1.042
O -0.214 0.115 -0.110
H 3.621 -1.173 -1.806
C -4.935 -0.380 -0.375
C 3.033 -0.257 -1.838
H 1.862 -1.792 2.739
H 2.775 1.999 1.757
C -5.099 0.875 0.204
C -1.198 -0.710 -0.496
C -2.708 1.130 0.348
C 1.536 -0.987 2.083
C 1.164 -0.294 -0.303
C 1.511 -1.445 0.636
C 3.355 0.640 -0.618
H -5.799 -0.964 -0.656
H 3.274 0.238 -2.776
H 3.995 0.116 0.092
C -3.987 1.628 0.565
SMILES: O=C(O[C@@]12CCC[C@@H]1COCC2)c1ccccc1

36
C15H18O3
C 1.662 0.406 4.337
H 2.805 -0.448 2.719
H 0.424 -2.261 -2.655
C 0.861 0.155 2.078
O 2.186 -0.800 0.346
H -1.506 1.576 4.041
C 0.800 1.834 -2.180
H 2.210 0.236 -1.812
H 0.848 2.193 -1.146
C 1.221 0.368 -2.244
H 1.253 0.048 -3.287
C -0.358 0.725 2.444
H -1.562 -3.241 -1.839
H 2.445 0.282 5.071
C 1.870 -0.004 3.027
H -2.402 -0.778 -0.399
C -1.496 1.323 -1.987
C 1.141 -0.300 0.687
C 0.218 -1.994 -1.618
C 0.184 -0.476 -1.529
H 1.465 2.447 -2.784
H -1.520 1.641 -0.939
H 0.996 -2.433 -1.001
C -0.562 1.134 3.757
C 0.446 0.975 4.702
C -2.107 -1.162 -1.375
H 0.283 1.295 5.722
H -1.156 -0.409 -3.148
H -3.015 -1.366 -1.940
C -1.202 -0.159 -2.083
H -2.447 1.576 -2.450
O -0.503 2.050 -2.699
C -1.213 -2.422 -1.214
H -1.135 0.847 1.705
H -1.232 -2.775 -0.185
O 0.097 -0.082 -0.123
SMILES: O=C(O[C@@]12CCC[C@H]1COCC2)c1ccccc1

19
C8H8N2O
H -0.163 2.138 -1.801
C -2.972 0.010 -0.420
H -1.507 -1.146 0.618
C -0.617 0.462 -0.529
N 3.047 -1.688 1.903
C 0.785 0.222 -0.184
C 1.239 -0.653 0.719
C -1.677 -0.306 -0.041
H -2.537 2.559 -2.372
O 3.531 -0.122 0.347
H 4.017 -1.779 2.141
H 2.359 -2.159 2.456
H -3.803 -0.577 -0.050
C -0.941 1.510 -1.388
N -3.288 1.019 -1.239
C 2.703 -0.774 0.955
C -2.273 1.747 -1.707
H 1.528 0.817 -0.703
H 0.570 -1.280 1.295
SMILES: NC(=O)/C=C/c1ccncc1

19
C8H8N2O
H -0.992 -1.295 1.407
H 1.320 -2.968 -0.504
H 2.207 1.217 1.195
H -2.430 -1.979 0.731
N -0.470 2.975 0.158
C 0.723 -2.079 -0.352
C -1.017 2.034 -0.616
H 2.417 -0.884 -0.255
C -0.484 0.763 -0.789
H -0.969 0.058 -1.449
C 1.333 -0.892 -0.245
N -1.428 -1.901 0.739
C -0.750 -2.335 -0.353
C 0.693 0.427 -0.121
O -1.278 -2.947 -1.263
H 1.105 3.426 1.398
C 0.666 2.653 0.781
C 1.283 1.414 0.669
H -1.928 2.313 -1.129
SMILES: NC(=O)/C=C\c1ccncc1

14
C5H4F4O
C -2.021 -0.635 -0.483
F 2.940 1.251 1.156
C 2.166 0.703 0.240
O 1.089 0.190 0.858
C -1.137 -0.699 0.682
F -1.897 -1.566 -1.493
C -1.032 0.435 -0.352
H 0.586 -1.102 -0.709
H -1.141 1.499 -0.242
F 2.871 -0.226 -0.410
F 1.840 1.638 -0.656
H -1.343 -0.678 1.737
C 0.141 -0.412 -0.005
H -3.063 -0.400 -0.324
SMILES: F[C@@H]1[C@@H]2[C@@H](OC(F)(F)F)[C@H]12